Relaxed molecules, calculated positions (Å). Atoms in the order of the SMILES, hydrogens last

# COCC/C(=N/CSC)OC

C5=N6 Z: O10 and C7 on the same side

atom	x (Å)	y (Å)	z (Å)
C1	-1.655	-0.424	-2.346
O2	-1.495	-0.334	-0.947
C3	-1.643	0.995	-0.489
C4	-1.286	1.033	0.984
C5	0.156	0.633	1.178
N6	1.053	1.476	0.868
C7	2.441	1.081	0.945
S8	3.125	0.751	-0.696
C9	2.189	-0.727	-1.118
O10	0.471	-0.602	1.647
C11	-0.555	-1.563	1.869
H12	-2.656	-0.101	-2.650
H13	-1.516	-1.465	-2.622
H14	-0.914	0.192	-2.864
H15	-0.967	1.659	-1.038
H16	-2.673	1.335	-0.645
H17	-1.974	0.410	1.549
H18	-1.384	2.059	1.335
H19	3.023	1.922	1.316
H20	2.617	0.214	1.582
H21	2.492	-1.012	-2.123
H22	2.413	-1.539	-0.431
H23	1.119	-0.524	-1.112
H24	-1.154	-1.710	0.973
H25	-1.190	-1.273	2.707
H26	-0.037	-2.482	2.123

# COC(=O)N1C[C@@H]1c1ccco1

atom	x (Å)	y (Å)	z (Å)
C1	1.834	1.747	-2.750
O2	1.221	1.128	-1.614
C3	0.067	1.693	-1.242
O4	-0.454	2.625	-1.798
N5	-0.410	1.087	-0.082
C6	-1.828	0.816	0.022
C7	-0.838	-0.299	-0.130
C8	-0.423	-1.129	1.009
C9	0.351	-0.888	2.095
C10	0.347	-2.101	2.858
C11	-0.426	-2.976	2.171
O12	-0.908	-2.400	1.035
H13	2.742	1.183	-2.930
H14	1.172	1.698	-3.611
H15	2.064	2.786	-2.534
H16	-2.437	1.071	-0.834
H17	-2.254	1.002	0.996
H18	-0.817	-0.787	-1.096
H19	0.859	0.035	2.310
H20	0.855	-2.294	3.785
H21	-0.717	-3.995	2.340

# [N-]=[N+]=CC(=O)Cc1ccc(F)cc1

atom	x (Å)	y (Å)	z (Å)
N1	-0.804	3.628	2.921
N2	-0.180	2.964	2.260
C3	0.525	2.114	1.549
C4	0.455	0.726	1.961
O5	-0.203	0.353	2.917
C6	1.221	-0.248	1.084
C7	0.400	-0.616	-0.128
C8	-0.838	-1.240	0.032
C9	-1.615	-1.576	-1.069
C10	-1.134	-1.277	-2.333
F11	-1.879	-1.603	-3.402
C12	0.085	-0.659	-2.531
C13	0.848	-0.329	-1.414
H14	1.063	2.512	0.708
H15	2.168	0.191	0.770
H16	1.427	-1.127	1.694
H17	-1.199	-1.457	1.030
H18	-2.574	-2.059	-0.961
H19	0.422	-0.447	-3.534
H20	1.808	0.150	-1.553

# CO[C@@H]1CCC=C[C@@H]1c1ccco1

atom	x (Å)	y (Å)	z (Å)
C1	2.023	1.839	-1.046
O2	1.735	0.997	0.051
C3	0.398	1.087	0.492
C4	0.315	0.410	1.843
C5	-1.058	0.639	2.465
C6	-2.162	0.438	1.471
C7	-1.965	0.356	0.155
C8	-0.608	0.458	-0.494
C9	-0.170	-0.878	-0.994
C10	-0.395	-2.150	-0.574
C11	0.323	-3.007	-1.469
C12	0.922	-2.189	-2.367
O13	0.631	-0.888	-2.098
H14	1.725	2.871	-0.831
H15	1.529	1.505	-1.959
H16	3.098	1.805	-1.195
H17	0.124	2.146	0.602
H18	1.104	0.802	2.482
H19	0.500	-0.657	1.706
H20	-1.121	1.655	2.868
H21	-1.203	-0.029	3.317
H22	-3.173	0.368	1.854
H23	-2.807	0.194	-0.507
H24	-0.693	1.109	-1.367
H25	-1.003	-2.436	0.266
H26	0.382	-4.080	-1.449
H27	1.550	-2.363	-3.221

# [N-]=[N+]=NC(=O)C/C=C\CCN

C7=C8 Z: C6 and C9 on the same side

atom	x (Å)	y (Å)	z (Å)
N1	3.133	2.502	2.854
N2	2.126	2.388	2.369
N3	1.005	2.363	1.818
C4	0.527	1.030	1.653
O5	1.125	0.059	2.043
C6	-0.797	1.024	0.934
C7	-1.393	-0.344	0.856
C8	-1.546	-1.065	-0.257
C9	-1.123	-0.678	-1.642
C10	0.263	-1.225	-1.977
N11	1.262	-0.615	-1.103
H12	-1.453	1.720	1.462
H13	-0.610	1.452	-0.051
H14	-1.703	-0.779	1.798
H15	-1.974	-2.056	-0.152
H16	-1.843	-1.072	-2.362
H17	-1.100	0.404	-1.762
H18	0.508	-0.963	-3.006
H19	0.242	-2.321	-1.916
H20	1.160	-0.959	-0.156
H21	2.193	-0.866	-1.404

# CC(C)[C@@H]1C[C@H]1[S@@](C)=O

atom	x (Å)	y (Å)	z (Å)
C1	-0.368	-2.437	1.413
C2	-0.635	-1.515	0.230
C3	-0.486	-2.259	-1.092
C4	0.288	-0.324	0.278
C5	-0.054	0.880	1.107
C6	-0.117	0.951	-0.394
S7	1.164	1.853	-1.253
C8	0.501	3.491	-0.938
O9	2.389	1.730	-0.423
H10	-0.485	-1.908	2.358
H11	0.650	-2.825	1.369
H12	-1.051	-3.287	1.409
H13	-1.663	-1.143	0.305
H14	-0.692	-1.605	-1.939
H15	0.532	-2.638	-1.201
H16	-1.166	-3.110	-1.141
H17	1.349	-0.544	0.229
H18	0.769	1.397	1.580
H19	-0.996	0.886	1.637
H20	-1.079	0.991	-0.889
H21	0.436	3.632	0.139
H22	1.191	4.207	-1.377
H23	-0.478	3.578	-1.407

# C#C[C@@H]1N[C@H]1C(C)=O

atom	x (Å)	y (Å)	z (Å)
C1	-2.364	1.564	2.027
C2	-1.817	0.733	1.349
C3	-1.169	-0.243	0.512
N4	-0.366	-1.273	1.169
C5	0.325	-0.257	0.384
C6	0.845	-0.659	-0.958
C7	1.856	0.252	-1.592
O8	0.442	-1.673	-1.487
H9	-2.845	2.288	2.637
H10	-1.708	-0.539	-0.379
H11	-0.409	-2.107	0.586
H12	0.888	0.471	0.950
H13	2.083	-0.086	-2.597
H14	1.474	1.272	-1.612
H15	2.765	0.258	-0.989

# CS(=O)(=O)/C=C\[C@@H]1C[C@H]1OC(F)(F)F

C5=C6 Z: S2 and C7 on the same side

atom	x (Å)	y (Å)	z (Å)
C1	0.790	-2.264	-1.645
S2	-0.094	-2.638	-0.163
O3	0.756	-2.303	0.943
O4	-0.629	-3.960	-0.287
C5	-1.466	-1.538	-0.218
C6	-1.497	-0.302	0.291
C7	-0.422	0.432	0.966
C8	-0.782	1.448	2.036
C9	-0.329	1.915	0.711
O10	0.957	2.497	0.679
C11	1.577	2.424	-0.510
F12	2.721	3.073	-0.417
F13	1.838	1.165	-0.882
F14	0.856	2.970	-1.495
H15	1.143	-1.237	-1.599
H16	1.627	-2.958	-1.675
H17	0.136	-2.422	-2.498
H18	-2.327	-1.970	-0.708
H19	-2.434	0.237	0.183
H20	0.515	-0.080	1.110
H21	-1.822	1.586	2.287
H22	-0.081	1.539	2.851
H23	-1.034	2.382	0.037